Calculated tautomers (gas phase, 298.15 K, ±1.4 to 3 kJ/mol)

| tautomer A | tautomer B | ΔH (A to B) (kJ/mol) | ΔG (A to B) (kJ/mol) |
| --- | --- | --- | --- |
| O=[N+]([O-])c1ccc(C(=CO)CS)cc1 | O=CC(CS)c1ccc([N+](=O)[O-])cc1 | -21 | -23 |
| CCCOC(O)C(=O)C(F)(F)F | CCCOC(=O)C(O)C(F)(F)F | -92 | -89 |
| CCCOC(O)=C(O)C(F)(F)F | CCCOC(=O)C(O)C(F)(F)F | -115 | -113 |
| C=C(O)NCC#CCCc1ccccc1 | CC(=O)NCC#CCCc1ccccc1 | -110 | -112 |
| CC(O)=NCC#CCCc1ccccc1 | CC(=O)NCC#CCCc1ccccc1 | -55 | -58 |
| O=C1CC=NC(=S)C1 | Oc1ccnc(S)c1 | -95 | -92 |
| O=c1cc[nH]c(S)c1 | Oc1ccnc(S)c1 | -26 | -23 |
| OC1=CC=NC(=S)C1 | Oc1ccnc(S)c1 | -109 | -108 |
| O=C1C=CNC(=S)C1 | Oc1ccnc(S)c1 | -30 | -29 |
| C=C(O)NCC(CCF)N(C)C | CC(=O)NCC(CCF)N(C)C | -107 | -113 |
| CC(O)=NCC(CCF)N(C)C | CC(=O)NCC(CCF)N(C)C | -59 | -68 |
| C=C(O)Nc1cc(-c2ccccc2)cc(F)n1 | CC(=O)Nc1cc(-c2ccccc2)cc(F)n1 | -94 | -97 |
| C=C(O)N=c1cc(-c2ccccc2)cc(F)[nH]1 | CC(=O)Nc1cc(-c2ccccc2)cc(F)n1 | -166 | -169 |
| CC(O)=Nc1cc(-c2ccccc2)cc(F)n1 | CC(=O)Nc1cc(-c2ccccc2)cc(F)n1 | -29 | -33 |
| CC(=O)N=c1cc(-c2ccccc2)cc(F)[nH]1 | CC(=O)Nc1cc(-c2ccccc2)cc(F)n1 | -58 | -59 |
| CC(C)(C)c1cc(C#N)[nH]n1 | CC(C)(C)c1cc(C#N)n[nH]1 | -4 | -4 |
| C=CCC1CCC(CCl)=C1O | C=CCC1CCC(CCl)C1=O | -39 | -39 |
| C=CCC1=C(O)C(CCl)CC1 | C=CCC1CCC(CCl)C1=O | -38 | -39 |
| CC(C)c1c(CO)cccc1C(=N)O | CC(C)c1c(CO)cccc1C(N)=O | -54 | -55 |
| C=C(O)c1cc(C(=O)OC)no1 | COC(=O)c1cc(C(C)=O)on1 | -42 | -44 |
| N#Cc1cc(Br)[nH]n1 | N#Cc1cc(Br)n[nH]1 | 1 | 1 |
| O=CC1CNN=N1 | O=CC1CN=NN1 | -3 | -2 |
| OC=C1CN=NN1 | O=CC1CN=NN1 | -29 | -26 |
| O=CC1=NNNC1 | O=CC1CN=NN1 | -35 | -34 |
| OC=C1CNN=N1 | O=CC1CN=NN1 | -16 | -16 |